Calculated tautomers (isolated molecules, 298.15 K, machine-learned potential, ±0.02 eV):

| tautomer A | tautomer B | ΔH (A to B) (eV) | ΔG (A to B) (eV) |
| --- | --- | --- | --- |
| CC(N)C1SN=NC1=S | CC(N)c1snnc1S | -0.730 | -0.759 |
| O=[N+]([O-])c1cccc(C(O)=NCO)c1 | O=C(NCO)c1cccc([N+](=O)[O-])c1 | -0.533 | -0.542 |
| [O-][N+](O)=CCCCCC(F)(F)F | O=[N+]([O-])CCCCCC(F)(F)F | -0.502 | -0.505 |